Reaction thermochemistry, computed (isolated molecules, 298.15 K, machine-learned potential, ±0.03 eV)

reaction,type,heat of reaction (eV),ΔG (eV),log10 K
COc1ccc2nc(S)[nH]c2c1 + ClCl ⇌ COc1cc2[nH]c(S)nc2cc1Cl + Cl,chlorination of the aromatic ring,-1.169,-1.145,19.4
NCCc1cccc(Br)c1 + C ⇌ CCN + Cc1cccc(Br)c1,exchange of groups with methane,0.157,0.029,-0.5
C#CC(C)CCBr + [H][H] ⇌ C=CC(C)CCBr,hydrogenation of the C#C bond to C=C,-1.747,-1.363,23.0
CN(CCN)C(=O)CBr + Cl ⇌ CN(CCN)C(=O)CCl + Br,exchange of bromine for chlorine,0.099,0.071,-1.2
C=COC(C=CC1CCC1)C(=O)OC + Br ⇌ C=COC(CC(Br)C1CCC1)C(=O)OC,addition of hydrogen bromide to the C=C bond,-0.843,-0.354,6.0
COc1cnc(C(C)=O)nc1 + CO ⇌ COc1cnc(C(C)(O)OC)nc1,addition of methanol to the carbonyl group,-0.503,0.081,-1.4
Oc1cncc(O)c1 + ClCl ⇌ Oc1cnc(Cl)c(O)c1 + Cl,chlorination of the aromatic ring,-1.402,-1.390,23.5
CC(=O)OCC(C)C=O + O ⇌ CC(=O)O + CC(C=O)CO,hydrolysis of the C(=O)-O bond,0.098,0.047,-0.8